Conformers (computed, gas phase, atoms numbered as in the SMILES, hydrogens last, ±0.4 kJ/mol)

O/N=C\c1cnnnc1/N=C/[C@H]1CCOCO1:

conformer: shape, ΔE (kJ/mol)
- 1: H18-O1-N2-C3 178°; N2-C3-C4-C5 14°; N8-C9-N10-C11 -40°; N10-C11-C12-C13 26°; C11 on C12 equatorial, 0.00
- 2: H18-O1-N2-C3 178°; N2-C3-C4-C5 14°; N8-C9-N10-C11 -43°; N10-C11-C12-C13 19°; C11 on C12 equatorial, 0.14
- 3: H18-O1-N2-C3 -178°; N2-C3-C4-C5 -15°; N8-C9-N10-C11 40°; N10-C11-C12-C13 91°; C11 on C12 equatorial, 0.45

CC(=O)O[C@H]1CC[C@H](C#N)C[C@H]1S(C)(=O)=O:

- 1: C1-C2-O4-C5 171°; C2-O4-C5-C6 135°; C11-C12-S13-C14 -175°; O4 on C5 axial; C9 on C8 axial; S13 on C12 equatorial, 0.00
- 2: C1-C2-O4-C5 173°; C2-O4-C5-C6 88°; C11-C12-S13-C14 -84°; O4 on C5 axial; C9 on C8 axial; S13 on C12 equatorial, 7.54
- 3: C1-C2-O4-C5 176°; C2-O4-C5-C6 81°; C11-C12-S13-C14 48°; O4 on C5 axial; C9 on C8 axial; S13 on C12 equatorial, 10.41
- 4: C1-C2-O4-C5 174°; C2-O4-C5-C6 167°; C11-C12-S13-C14 -53°; O4 on C5 equatorial; C9 on C8 equatorial; S13 on C12 axial, 13.66

CC(=O)O[C@H]1CC[C@H](C#N)C[C@@H]1S(C)(=O)=O:

- 1: C1-C2-O4-C5 172°; C2-O4-C5-C6 136°; C11-C12-S13-C14 -66°; O4 on C5 equatorial; C9 on C8 equatorial; S13 on C12 equatorial, 0.00
- 2: C1-C2-O4-C5 176°; C2-O4-C5-C6 83°; C11-C12-S13-C14 154°; O4 on C5 equatorial; C9 on C8 equatorial; S13 on C12 equatorial, 3.86
- 3: C1-C2-O4-C5 -172°; C2-O4-C5-C6 -71°; C11-C12-S13-C14 52°; O4 on C5 equatorial; C9 on C8 equatorial; S13 on C12 equatorial, 10.72
- 4: C1-C2-O4-C5 173°; C2-O4-C5-C6 -65°; C11-C12-S13-C14 166°; O4 on C5 equatorial; C9 on C8 equatorial; S13 on C12 equatorial, 10.90
- 5: C1-C2-O4-C5 -179°; C2-O4-C5-C6 158°; C11-C12-S13-C14 149°; O4 on C5 axial; C9 on C8 axial; S13 on C12 axial, 14.81

CC(=O)O[C@H]1CC[C@@H](C#N)C[C@@H]1S(C)(=O)=O:

- 1: C1-C2-O4-C5 174°; C2-O4-C5-C6 83°; C11-C12-S13-C14 153°; O4 on C5 equatorial; C9 on C8 axial; S13 on C12 equatorial, 0.00
- 2: C1-C2-O4-C5 172°; C2-O4-C5-C6 135°; C11-C12-S13-C14 -68°; O4 on C5 equatorial; C9 on C8 axial; S13 on C12 equatorial, 1.95
- 3: C1-C2-O4-C5 176°; C2-O4-C5-C6 169°; C11-C12-S13-C14 165°, 9.41
- 4: C1-C2-O4-C5 170°; C2-O4-C5-C6 114°; C11-C12-S13-C14 71°; O4 on C5 equatorial; C9 on C8 axial; S13 on C12 equatorial, 10.56
- 5: C1-C2-O4-C5 175°; C2-O4-C5-C6 -64°; C11-C12-S13-C14 167°; O4 on C5 equatorial; C9 on C8 axial; S13 on C12 equatorial, 12.64

COc1ccc(C[C@H](O)[C@H](O)[Si](C)(C)C)cc1:

- 1: C1-O2-C3-C4 -1°; C5-C6-C7-C8 -81°; C6-C7-C8-O9 -54°; C7-C8-O9-H26 46°; C7-C8-C10-O11 64°, 0.00
- 2: C1-O2-C3-C4 1°; C5-C6-C7-C8 98°; C6-C7-C8-O9 -62°; C7-C8-O9-H26 50°; C7-C8-C10-O11 -63°, 5.60
- 3: C1-O2-C3-C4 0°; C5-C6-C7-C8 -83°; C6-C7-C8-O9 -61°; C7-C8-O9-H26 60°; C7-C8-C10-O11 -163°, 5.81
- 4: C1-O2-C3-C4 -180°; C5-C6-C7-C8 -79°; C6-C7-C8-O9 -60°; C7-C8-O9-H26 47°; C7-C8-C10-O11 -63°, 9.61
- 5: C1-O2-C3-C4 -179°; C5-C6-C7-C8 108°; C6-C7-C8-O9 59°; C7-C8-O9-H26 -90°; C7-C8-C10-O11 71°; hydrogen bond O9-H···O11 2.25 Å, 10.23

COc1ccc(C[C@H](O)[C@@H](O)[Si](C)(C)C)cc1:

- 1: C1-O2-C3-C4 1°; C5-C6-C7-C8 99°; C6-C7-C8-O9 -57°; C7-C8-O9-H26 59°; C7-C8-C10-O11 178°; hydrogen bond O11-H···O9 2.17 Å, 0.00
- 2: C1-O2-C3-C4 -180°; C5-C6-C7-C8 -85°; C6-C7-C8-O9 -57°; C7-C8-O9-H26 60°; C7-C8-C10-O11 177°; hydrogen bond O11-H···O9 2.16 Å, 0.15
- 3: C1-O2-C3-C4 180°; C5-C6-C7-C8 -78°; C6-C7-C8-O9 69°; C7-C8-O9-H26 -95°; C7-C8-C10-O11 81°; hydrogen bond O9-H···O11 2.09 Å, 0.18
- 4: C1-O2-C3-C4 179°; C5-C6-C7-C8 95°; C6-C7-C8-O9 -58°; C7-C8-O9-H26 61°; C7-C8-C10-O11 178°; hydrogen bond O11-H···O9 2.15 Å, 0.37
- 5: C1-O2-C3-C4 -1°; C5-C6-C7-C8 -80°; C6-C7-C8-O9 -56°; C7-C8-O9-H26 46°; C7-C8-C10-O11 57°, 0.40